## Calculated conformers (gas phase, atoms numbered as in the SMILES, hydrogens last, ±0.1 kcal/mol)

### C[C@@]12CC[C@H](OC3CCCCC3)C[C@@H]1[C@H](C(F)(F)F)OCN2

| conformer | shape | energy above the lowest (kcal/mol) |
| --- | --- | --- |
| 1 | C4-C5-O6-C7 86°; C5-O6-C7-C8 83°; C14-C15-C16-F17 53° | 0.00 |
| 2 | C4-C5-O6-C7 168°; C5-O6-C7-C8 114°; C14-C15-C16-F17 171° | 0.22 |
| 3 | C4-C5-O6-C7 -64°; C5-O6-C7-C8 124°; C14-C15-C16-F17 52° | 1.85 |
| 4 | C4-C5-O6-C7 128°; C5-O6-C7-C8 -67°; C14-C15-C16-F17 -69° | 2.00 |
| 5 | C4-C5-O6-C7 170°; C5-O6-C7-C8 -36°; C14-C15-C16-F17 -69° | 3.00 |

### CC(=O)CNS(=O)(=O)c1cccc(C(C)(C)C)c1

| conformer | shape | energy above the lowest (kcal/mol) |
| --- | --- | --- |
| 1 | C1-C2-C4-N5 166°; C2-C4-N5-S6 -99°; C4-N5-S6-O7 -58°; N5-S6-C9-C10 -102°; C12-C13-C14-C15 60° | 0.00 |
| 2 | C1-C2-C4-N5 166°; C2-C4-N5-S6 -101°; C4-N5-S6-O7 -59°; N5-S6-C9-C10 -105°; C12-C13-C14-C15 -180° | 0.00 |
| 3 | C1-C2-C4-N5 168°; C2-C4-N5-S6 -100°; C4-N5-S6-O7 -55°; N5-S6-C9-C10 80°; C12-C13-C14-C15 120° | 0.27 |
| 4 | C1-C2-C4-N5 170°; C2-C4-N5-S6 147°; C4-N5-S6-O7 -178°; N5-S6-C9-C10 -81°; C12-C13-C14-C15 -179° | 1.08 |
| 5 | C1-C2-C4-N5 -174°; C2-C4-N5-S6 -149°; C4-N5-S6-O7 160°; N5-S6-C9-C10 106°; C12-C13-C14-C15 -180° | 1.88 |

### CCOC(=O)c1ncccc1CC1CCCC1

| conformer | shape | energy above the lowest (kcal/mol) |
| --- | --- | --- |
| 1 | C1-C2-O3-C4 82°; C2-O3-C4-O5 4°; O3-C4-C6-N7 36°; C10-C11-C12-C13 89°; C11-C12-C13-C14 -64° | 0.00 |
| 2 | C1-C2-O3-C4 81°; C2-O3-C4-O5 3°; O3-C4-C6-N7 33°; C10-C11-C12-C13 89°; C11-C12-C13-C14 175° | 0.02 |
| 3 | C1-C2-O3-C4 81°; C2-O3-C4-O5 4°; O3-C4-C6-N7 42°; C10-C11-C12-C13 -106°; C11-C12-C13-C14 179° | 0.20 |
| 4 | C1-C2-O3-C4 -81°; C2-O3-C4-O5 -3°; O3-C4-C6-N7 -41°; C10-C11-C12-C13 105°; C11-C12-C13-C14 -66° | 0.68 |
| 5 | C1-C2-O3-C4 178°; C2-O3-C4-O5 2°; O3-C4-C6-N7 35°; C10-C11-C12-C13 70°; C11-C12-C13-C14 -178° | 0.72 |

### C[S@@](=O)[C@@H]1CC=CC(=O)C1

| conformer | shape | energy above the lowest (kcal/mol) |
| --- | --- | --- |
| 1 | C1-S2-C4-C5 -164° | 0.00 |
| 2 | C1-S2-C4-C5 -163° | 0.46 |
| 3 | C1-S2-C4-C5 74° | 2.01 |
| 4 | C1-S2-C4-C5 72° | 2.36 |
| 5 | C1-S2-C4-C5 -82° | 3.39 |